Computed conformers (gas phase, atoms numbered as in the SMILES, hydrogens last, from a machine-learned potential, ±0.004 eV)

**C1C[C@@H]2[C@@H](C1)NCO[C@@H]2CNC1CCOCC1**

conformer: shape | relative energy (eV)
- 1: O8-C9-C10-N11 54°; C9-C10-N11-C12 -165°; C10-N11-C12-C13 -69°; C2 on C3 equatorial; C5 on C4 equatorial; C10 on C9 axial; N11 on C12 equatorial; hydrogen bond N11-H···O8 2.30 Å | 0.000
- 2: O8-C9-C10-N11 152°; C9-C10-N11-C12 171°; C10-N11-C12-C13 -178°; C2 on C3 equatorial; C5 on C4 equatorial; C10 on C9 axial; N11 on C12 equatorial | 0.082
- 3: O8-C9-C10-N11 150°; C9-C10-N11-C12 -178°; C10-N11-C12-C13 160°; C2 on C3 equatorial; C5 on C4 equatorial; C10 on C9 axial; N11 on C12 axial | 0.102
- 4: O8-C9-C10-N11 37°; C9-C10-N11-C12 59°; C10-N11-C12-C13 180°; C2 on C3 equatorial; C5 on C4 equatorial; C10 on C9 axial; N11 on C12 equatorial | 0.115
- 5: O8-C9-C10-N11 59°; C9-C10-N11-C12 -176°; C10-N11-C12-C13 64° | 0.172

**C1C[C@@H]2[C@H](C1)NCO[C@@H]2CNC1CCOCC1**

- 1: O8-C9-C10-N11 -60°; C9-C10-N11-C12 88°; C10-N11-C12-C13 -115°; C2 on C3 axial; C5 on C4 equatorial; C10 on C9 equatorial; N11 on C12 axial | 0.000
- 2: O8-C9-C10-N11 64°; C9-C10-N11-C12 -174°; C10-N11-C12-C13 59°; C2 on C3 axial; C5 on C4 equatorial; C10 on C9 equatorial; N11 on C12 axial | 0.009
- 3: O8-C9-C10-N11 65°; C9-C10-N11-C12 -175°; C10-N11-C12-C13 -177° | 0.022
- 4: O8-C9-C10-N11 60°; C9-C10-N11-C12 74°; C10-N11-C12-C13 -159° | 0.047
- 5: O8-C9-C10-N11 -177°; C9-C10-N11-C12 -55°; C10-N11-C12-C13 -69° | 0.092

**C1C[C@@H]2[C@H](C1)NCO[C@H]2CNC1CCOCC1**

- 1: O8-C9-C10-N11 -55°; C9-C10-N11-C12 166°; C10-N11-C12-C13 167°; C2 on C3 axial; C5 on C4 equatorial; C10 on C9 axial; N11 on C12 axial; hydrogen bond N11-H···O8 2.29 Å | 0.000
- 2: O8-C9-C10-N11 -63°; C9-C10-N11-C12 168°; C10-N11-C12-C13 71° | 0.019
- 3: O8-C9-C10-N11 -64°; C9-C10-N11-C12 175°; C10-N11-C12-C13 169° | 0.064
- 4: O8-C9-C10-N11 -48°; C9-C10-N11-C12 -57°; C10-N11-C12-C13 -61° | 0.126
- 5: O8-C9-C10-N11 -64°; C9-C10-N11-C12 176°; C10-N11-C12-C13 -59° | 0.148